Reaction thermochemistry, computed (isolated molecules, 298.15 K, ±3 kJ/mol):

reaction: heat of reaction (kJ/mol); Gibbs energy of reaction (kJ/mol); log10 K
CN(C)C(C)(C)CS(C)=O + O (water) = CSCC(C)(C)N(C)C + OO (hydrogen peroxide): 217.7; 208.2; -36.5
CC(C)(O)CSCCl + Cl (hydrogen chloride) = CSCC(C)(C)O + ClCl (chlorine): 113.7; 109.4; -19.2
CC (ethane) + CSCC(C)(C)OC=O = CSCC(C)(C)OC(C)=O + C (methane): -41.9; -40.2; 7.0